# Calculated vibrations (isolated molecules, harmonic)

## Nc1ccc(C(=O)CCC(=O)OC(F)(F)F)cc1, C11H10F3NO3

Frequencies (harmonic, cm-1): 16, 23, 36, 61, 91, 105, 122, 127, 158, 247, 272, 278, 313, 336, 372, 385, 394, 416, 433, 484, 486, 536, 548, 558, 574, 613, 640, 647, 680, 724, 741, 746, 827, 842, 849, 874, 922, 958, 965, 991, 996, 1015, 1032, 1080, 1089, 1146, 1151, 1196, 1208, 1235, 1254, 1266, 1283, 1290, 1323, 1336, 1363, 1392, 1414, 1457, 1464, 1472, 1560, 1625, 1652, 1672, 1729, 1858, 3056, 3066, 3103, 3140, 3177, 3177, 3200, 3209, 3582, 3691
Zero-point energy: 534.4 kJ/mol
Entropy at 298.15 K (vibrations below 60 cm^-1 counted as 60): 543.8 J/(mol K)
Rotational constants (GHz): 1.329, 0.146, 0.141

## Nc1ccc(C(=O)CCC(=O)c2cccs2)cc1, C14H13NO2S

Frequencies (harmonic, cm-1): 14, 21, 32, 55, 89, 108, 119, 153, 166, 247, 271, 283, 312, 325, 371, 391, 416, 444, 458, 484, 490, 554, 560, 572, 589, 625, 647, 661, 722, 730, 740, 750, 768, 828, 841, 849, 853, 873, 923, 927, 951, 966, 984, 995, 1006, 1032, 1069, 1087, 1094, 1101, 1145, 1194, 1198, 1230, 1263, 1264, 1288, 1318, 1335, 1361, 1385, 1390, 1410, 1449, 1457, 1461, 1470, 1558, 1563, 1627, 1652, 1671, 1727, 1733, 3045, 3054, 3103, 3116, 3175, 3175, 3202, 3208, 3216, 3229, 3250, 3578, 3684
Zero-point energy: 632.4 kJ/mol
Entropy at 298.15 K (vibrations below 60 cm^-1 counted as 60): 543.3 J/(mol K)
Rotational constants (GHz): 1.341, 0.135, 0.133

## O=C(Br)CCC(=O)B(O)O, C4H6BBrO4

Frequencies (harmonic, cm-1): 27, 39, 70, 85, 139, 202, 258, 300, 334, 341, 386, 441, 522, 543, 583, 606, 664, 679, 740, 871, 939, 1008, 1028, 1043, 1059, 1100, 1202, 1246, 1356, 1366, 1429, 1443, 1456, 1491, 1712, 1872, 3051, 3060, 3092, 3123, 3792, 3848
Zero-point energy: 290.4 kJ/mol
Entropy at 298.15 K (vibrations below 60 cm^-1 counted as 60): 444.2 J/(mol K)
Rotational constants (GHz): 1.558, 0.491, 0.453

## O=C(Br)CCC(=O)C(=O)O, C5H5BrO4

Frequencies (harmonic, cm-1): 27, 39, 68, 109, 169, 218, 233, 344, 368, 384, 419, 466, 540, 645, 678, 700, 753, 779, 932, 950, 993, 1044, 1099, 1196, 1235, 1256, 1370, 1387, 1432, 1442, 1450, 1771, 1843, 1851, 3062, 3076, 3110, 3125, 3676
Zero-point energy: 264.6 kJ/mol
Entropy at 298.15 K (vibrations below 60 cm^-1 counted as 60): 433.1 J/(mol K)
Rotational constants (GHz): 3.026, 0.342, 0.332